Conformers, computed (gas phase, atoms numbered as in the SMILES, hydrogens last, machine-learned potential, ±0.4 kJ/mol)

OC/C=C(\O)CC(F)(F)F:

| conformer | shape | relative energy (kJ/mol) |
| --- | --- | --- |
| 1 | H11-O1-C2-C3 64°; O1-C2-C3-C4 37°; C3-C4-O5-H15 -12°; C3-C4-C6-C7 96°; C4-C6-C7-F8 -63°; hydrogen bond O5-H···O1 1.89 Å | 0.00 |
| 2 | H11-O1-C2-C3 -66°; O1-C2-C3-C4 -36°; C3-C4-O5-H15 9°; C3-C4-C6-C7 101°; C4-C6-C7-F8 180°; hydrogen bond O5-H···O1 1.89 Å | 1.72 |
| 3 | H11-O1-C2-C3 65°; O1-C2-C3-C4 40°; C3-C4-O5-H15 -12°; C3-C4-C6-C7 -6°; C4-C6-C7-F8 -179°; hydrogen bond O5-H···O1 1.87 Å | 2.56 |
| 4 | H11-O1-C2-C3 176°; O1-C2-C3-C4 -3°; C3-C4-O5-H15 -1°; C3-C4-C6-C7 100°; C4-C6-C7-F8 60°; hydrogen bond O5-H···O1 1.81 Å | 3.90 |
| 5 | H11-O1-C2-C3 -59°; O1-C2-C3-C4 121°; C3-C4-O5-H15 -161°; C3-C4-C6-C7 117°; C4-C6-C7-F8 -59° | 14.62 |

OC/C=C(\O)C[C@@H]1CO1:

| conformer | shape | relative energy (kJ/mol) |
| --- | --- | --- |
| 1 | H10-O1-C2-C3 60°; O1-C2-C3-C4 42°; C3-C4-O5-H14 -14°; C3-C4-C6-C7 -13°; C4-C6-C7-C8 146°; hydrogen bond O5-H···O1 1.90 Å | 0.00 |
| 2 | H10-O1-C2-C3 62°; O1-C2-C3-C4 39°; C3-C4-O5-H14 -10°; C3-C4-C6-C7 -116°; C4-C6-C7-C8 150°; hydrogen bond O5-H···O1 1.89 Å | 0.86 |